Computed vibrations (gas phase, harmonic)

CN(/C=C/c1ccc(F)cc1)CO, C10H12FNO

Harmonic vibrations (cm^-1): 32, 54, 78, 128, 151, 182, 194, 238, 280, 316, 351, 384, 422, 426, 462, 480, 530, 567, 601, 648, 723, 797, 811, 825, 854, 865, 917, 953, 970, 971, 1013, 1032, 1042, 1102, 1116, 1153, 1178, 1191, 1225, 1260, 1268, 1312, 1326, 1339, 1379, 1381, 1406, 1432, 1447, 1467, 1493, 1522, 1528, 1552, 1634, 1657, 1694, 3021, 3057, 3099, 3130, 3135, 3157, 3169, 3179, 3190, 3214, 3215, 3822
Zero-point energy: 536.8 kJ/mol
Entropy at 298.15 K (vibrations below 60 cm^-1 counted as 60): 463.5 J/(mol K)
Rotational constants (GHz): 2.384, 0.302, 0.275

CN(/C=C\c1ccc(F)cc1)CO, C10H12FNO

Harmonic vibrations (cm^-1): 20, 58, 73, 90, 163, 186, 210, 236, 263, 339, 350, 389, 411, 424, 457, 494, 531, 561, 642, 699, 723, 745, 786, 835, 840, 856, 899, 949, 965, 989, 1009, 1034, 1057, 1093, 1110, 1151, 1176, 1192, 1212, 1234, 1266, 1284, 1312, 1327, 1378, 1406, 1434, 1435, 1448, 1473, 1510, 1514, 1523, 1551, 1631, 1655, 1688, 2981, 3024, 3100, 3115, 3135, 3146, 3181, 3183, 3184, 3209, 3215, 3823
Zero-point energy: 535.8 kJ/mol
Entropy at 298.15 K (vibrations below 60 cm^-1 counted as 60): 464.1 J/(mol K)
Rotational constants (GHz): 1.613, 0.446, 0.382

CN(/C=C\c1ccc(F)cc1)CS(C)(=O)=O, C11H14FNO2S

Harmonic vibrations (cm^-1): 32, 41, 55, 75, 93, 137, 192, 200, 210, 233, 246, 257, 280, 307, 344, 385, 409, 429, 435, 452, 463, 507, 529, 563, 643, 681, 707, 722, 757, 770, 782, 836, 840, 858, 903, 930, 947, 965, 972, 988, 997, 1032, 1094, 1115, 1155, 1158, 1178, 1181, 1224, 1251, 1267, 1299, 1317, 1321, 1331, 1353, 1372, 1428, 1435, 1441, 1456, 1460, 1465, 1477, 1489, 1531, 1552, 1632, 1655, 1691, 3036, 3039, 3056, 3103, 3110, 3125, 3145, 3164, 3170, 3172, 3182, 3186, 3214, 3215
Zero-point energy: 624.7 kJ/mol
Entropy at 298.15 K (vibrations below 60 cm^-1 counted as 60): 527.6 J/(mol K)
Rotational constants (GHz): 1.000, 0.243, 0.221

CN(/C=C/c1ccc(N)cc1)CB(O)O, C10H15BN2O2

Harmonic vibrations (cm^-1): 22, 39, 49, 84, 98, 131, 170, 194, 236, 260, 263, 296, 337, 348, 375, 411, 416, 431, 462, 500, 515, 528, 604, 622, 653, 655, 702, 730, 793, 815, 821, 827, 851, 867, 893, 906, 947, 962, 965, 1025, 1031, 1059, 1086, 1094, 1146, 1148, 1185, 1200, 1224, 1240, 1273, 1304, 1319, 1336, 1356, 1371, 1377, 1408, 1454, 1464, 1468, 1473, 1501, 1520, 1558, 1626, 1656, 1673, 1696, 2981, 2991, 3058, 3086, 3129, 3164, 3165, 3169, 3178, 3182, 3188, 3560, 3662, 3771, 3858
Zero-point energy: 653.1 kJ/mol
Entropy at 298.15 K (vibrations below 60 cm^-1 counted as 60): 515.1 J/(mol K)
Rotational constants (GHz): 2.113, 0.182, 0.174

CN(/C=C\c1ccc(N)cc1)CC(N)=O, C11H15N3O

Harmonic vibrations (cm^-1): 23, 42, 53, 75, 105, 159, 188, 217, 236, 251, 280, 286, 315, 343, 385, 397, 420, 456, 486, 502, 536, 553, 570, 632, 649, 696, 714, 732, 755, 788, 831, 846, 851, 878, 923, 946, 960, 979, 990, 1032, 1062, 1091, 1092, 1145, 1155, 1171, 1196, 1217, 1243, 1290, 1309, 1331, 1355, 1356, 1369, 1388, 1446, 1463, 1470, 1484, 1509, 1516, 1557, 1592, 1624, 1656, 1673, 1690, 1769, 2987, 3020, 3095, 3129, 3137, 3146, 3167, 3172, 3173, 3184, 3213, 3566, 3593, 3668, 3740
Zero-point energy: 659.7 kJ/mol
Entropy at 298.15 K (vibrations below 60 cm^-1 counted as 60): 509.3 J/(mol K)
Rotational constants (GHz): 0.945, 0.375, 0.294